Enthalpies of isomers of C5H10OSi (computed, isolated molecules, 298.15 K, machine-learned potential, ±0.17 kcal/mol)

isomer,enthalpy above the lowest of these (kcal/mol)
CC(=O)/C=C(/C)[SiH3],0.0
CC(=O)/C=C(\C)[SiH3],3.7